Bonds broken and formed (computed, gas phase, 298.15 K, bond dissociation enthalpies in kcal/mol, from a machine-learned potential, ±0.6 kcal/mol):

CC(=O)OCC(=O)Oc1ccccc1 + Cl → O=C(CCl)OCC(=O)Oc1ccccc1 + [H][H]; broken C-H in CC(=O)OCC(=O)Oc1ccccc1 98.8, Cl-H in Cl 103.0; formed C-Cl in O=C(CCl)OCC(=O)Oc1ccccc1 76.3, H-H in [H][H] 104.1; ΔH 201.8 - 180.4 = 21.4 kcal/mol